Computed enthalpies of isomers (gas phase, 298.15 K)

C4H11BrN4 (±0.008 eV)

isomer: enthalpy above the lowest of these (eV)
NN[C@]1(N)CNC[C@@H]1Br: 0.000
NN[C@]1(N)CNC[C@H]1Br: 0.059

C9H8O5 (±0.03 eV)

O=C(O)[C@H]1COC(=O)[C@@H]1c1ccco1: 0.000
O=C(O)CC(=O)/C=C(\O)c1ccco1: 0.206
O=C(/C=C(\O)C(=O)O)Cc1ccco1: 0.473
O=CCC(=O)OC(=O)Cc1ccco1: 0.729

C9H11NO3 (±0.01 eV)

COC/C=N/C(=O)Cc1ccco1: 0.000
COC/C=N\C(=O)Cc1ccco1: 0.032

C12H21NO3S2 (±0.012 eV)

CCO[C@]1(C(=O)[C@H]2C[C@@H]2N)CSCS[C@@H]1CCO: 0.000
CCO[C@]1(C(=O)[C@H]2C[C@H]2N)CSCS[C@H]1CCO: 0.067
CCO[C@]1(C(=O)[C@@H]2C[C@H]2N)CSCS[C@H]1CCO: 0.067
CCO[C@]1(C(=O)[C@@H]2C[C@H]2N)CSCS[C@@H]1CCO: 0.112

C7H7FN2O (±0.009 eV)

O/N=C\Cc1ncccc1F: 0.000
O/N=C/Cc1ncccc1F: 0.013

C12H23O2P (±0.011 eV)

CC(=O)[C@H]1CCCCC[C@@H]1[C@H](O)P(C)C: 0.000
CC(=O)[C@H]1CCCCC[C@@H]1[C@@H](O)P(C)C: 0.007
CC(=O)[C@H]1CCCCC[C@H]1[C@@H](O)P(C)C: 0.023
CC(=O)[C@H]1CCCCC[C@H]1[C@H](O)P(C)C: 0.133